Enthalpies of isomers (calculated, isolated molecules, 298.15 K):

C14H17NOS (±1.1 kJ/mol):

isomer,ΔH relative to the lowest isomer listed (kJ/mol)
C=C[C@@H](S/C=C\NC(C)=O)c1ccc(C)cc1,0
C=C[C@@H](S/C=C/NC(C)=O)c1ccc(C)cc1,20

C11H9N3 (±3 kJ/mol):

isomer,ΔH relative to the lowest isomer listed (kJ/mol)
N#Cc1ccc2ccc(CN)nc2c1,0
N#Cc1ccc2ccc(CN)cc2n1,15

C3ClF3N2O (±1.9 kJ/mol):

isomer,ΔH relative to the lowest isomer listed (kJ/mol)
FC(F)(F)c1nonc1Cl,103
FC(F)(F)c1onnc1Cl,64
FC(F)(F)c1nc(Cl)no1,0

C9H7N7O2S (±3 kJ/mol):

isomer,ΔH relative to the lowest isomer listed (kJ/mol)
O=S(=O)(Nc1ccc2cncnc2n1)c1nc[nH]n1,0
O=S(=O)(Nc1nn[nH]n1)c1ccnc2cccnc12,93

C6H7NOS (±1.7 kJ/mol):

isomer,ΔH relative to the lowest isomer listed (kJ/mol)
C=C[C@@H](SC#N)[C@@H]1CO1,119
N[C@@H]1O[C@@H]1c1cccs1,6
C=C[C@@H](SC#N)C(C)=O,0
O[C@@H]1N[C@@H]1c1cccs1,14

C7H8F3NO3 (±3 kJ/mol):

isomer,ΔH relative to the lowest isomer listed (kJ/mol)
CC(=O)ON1C[C@@H](C(F)(F)F)CC1=O,142
COC(=O)N1C[C@@H](C(F)(F)F)CC1=O,0

C11H12F2N2 (±1 kJ/mol):

isomer,ΔH relative to the lowest isomer listed (kJ/mol)
C[C@@H]1C[C@H]1/C=N/c1ccc(C(F)F)cn1,0
C[C@@H]1C[C@H]1/C=N\c1ccc(C(F)F)cn1,12
C[C@@H]1C[C@@H]1/C=N/c1ccc(C(F)F)cn1,4
C[C@@H]1C[C@@H]1/C=N\c1ccc(C(F)F)cn1,19

C14H21NO (±1.1 kJ/mol):

isomer,ΔH relative to the lowest isomer listed (kJ/mol)
COc1ccc([C@@H]2CC[C@@H](N(C)C)C2)cc1,0
COc1ccc([C@@H]2CC[C@H](N(C)C)C2)cc1,2